One bond to hydrogen stretched or pressed, computed positions (Å) and forces (eV/Å, ±0.009). Atoms in the order of the SMILES, hydrogens last

| molecule | bond | relaxed length (Å) | length (Å) | force on H, away from its neighbour (eV/Å) | energy above the relaxed shape (eV) |
| --- | --- | --- | --- | --- | --- |
| CO[C@@](O)(Cl)CC1CCC1 | C1–H13 | 1.089 | 1.415 | -4.483 | 0.990 |

CO[C@@](O)(Cl)CC1CCC1

{"atoms": ["C", "O", "C", "O", "Cl", "C", "C", "C", "C", "C", "H", "H", "H", "H", "H", "H", "H", "H", "H", "H", "H", "H", "H"],
 "positions": [[2.576, -0.363, 0.519], [1.489, -1.215, 0.852], [0.497, -0.698, 1.658], [-0.344, -1.723, 1.974], [1.277, -0.065, 3.226], [-0.312, 0.441, 1.068], [-1.016, 0.052, -0.217], [-0.229, -0.084, -1.54], [-1.446, 0.529, -2.265], [-1.882, 1.127, -0.909], [3.129, -0.883, -0.256], [3.21, -0.197, 1.388], [2.13, 0.882, 0.016], [0.203, -2.48, 2.209], [-1.042, 0.73, 1.824], [0.338, 1.301, 0.905], [-1.61, -0.847, -0.053], [0.109, -1.075, -1.833], [0.617, 0.604, -1.562], [-1.26, 1.214, -3.089], [-2.139, -0.244, -2.592], [-2.943, 1.161, -0.672], [-1.451, 2.119, -0.765]],
 "forces": [[-1.406, 2.953, -1.202], [0.317, 0.447, -0.26], [-0.092, 0.097, 0.141], [0.028, -0.031, -0.016], [0.0, -0.02, -0.021], [-0.017, -0.003, -0.016], [-0.009, -0.009, 0.016], [-0.016, 0.009, -0.027], [-0.005, 0.007, -0.022], [-0.008, 0.0, -0.01], [-0.119, 0.211, -0.148], [-0.155, 0.3, -0.06], [1.546, -3.91, 1.561], [-0.019, -0.002, 0.013], [0.003, -0.011, 0.009], [-0.043, -0.021, 0.028], [-0.002, 0.007, -0.005], [0.007, 0.001, 0.002], [-0.011, -0.009, -0.006], [-0.002, -0.013, 0.019], [-0.003, 0.002, 0.001], [0.002, -0.002, 0.002], [0.003, -0.002, 0.001]]}